Proton affinities of OCN1C=CC=CC1, computed (gas phase, 298.15 K, machine-learned potential, ±0.02 eV)

ion formed: atom; proton affinity (eV)
OC[NH+]1C=CC=CC1: N; 9.401